**Electron affinities of radicals, computed (gas phase, 298.15 K, machine-learned potential, ±0.03 eV)**

{"radical": "CSc1cccc(C(=O)[CH]C(C)(C)C)c1", "anion": "CSc1cccc(C(=O)[CH-]C(C)(C)C)c1", "electron_affinity_ev": 2.215}